Calculated electron affinities of radicals (isolated molecules, 298.15 K, ±0.6 kcal/mol)

radical: anion | electron affinity (kcal/mol)
[NH]Cc1c[nH]c(Cc2ccccc2)n1: [NH-]Cc1c[nH]c(Cc2ccccc2)n1 | 17.3
NCC1=C[N]C(Cc2ccccc2)=N1: NCc1c[n-]c(Cc2ccccc2)n1 | 62.2
[NH]C(=O)Cc1ccc([N+](=O)[O-])cc1: [NH-]C(=O)Cc1ccc([N+](=O)[O-])cc1 | 78.9
NC(=O)[CH]c1ccc([N+](=O)[O-])cc1: NC(=O)[CH-]c1ccc([N+](=O)[O-])cc1 | 61.9